Conformers (computed, isolated molecules, atoms numbered as in the SMILES, hydrogens last, ±0.1 kcal/mol):

**COC[C@@H](NC(C)=O)c1cccc(O[C@@H]2[C@H](F)[C@@H]2Cl)c1F**

conformer: shape | energy above the lowest (kcal/mol)
1: C1-O2-C3-C4 179°; O2-C3-C4-N5 54°; C3-C4-N5-C6 -168°; C4-N5-C6-C7 169°; C3-C4-C9-C10 -85° | 0.00
2: C1-O2-C3-C4 178°; O2-C3-C4-N5 54°; C3-C4-N5-C6 -166°; C4-N5-C6-C7 167°; C3-C4-C9-C10 -98° | 0.05
3: C1-O2-C3-C4 -104°; O2-C3-C4-N5 -54°; C3-C4-N5-C6 -151°; C4-N5-C6-C7 -177°; C3-C4-C9-C10 -103° | 0.36
4: C1-O2-C3-C4 179°; O2-C3-C4-N5 55°; C3-C4-N5-C6 -168°; C4-N5-C6-C7 169°; C3-C4-C9-C10 -82° | 0.68
5: C1-O2-C3-C4 179°; O2-C3-C4-N5 53°; C3-C4-N5-C6 -160°; C4-N5-C6-C7 170°; C3-C4-C9-C10 112° | 1.58

**COC[C@@H](NC(C)=O)c1cccc(O[C@@H]2[C@H](F)[C@H]2Cl)c1F**

1: C1-O2-C3-C4 -179°; O2-C3-C4-N5 -55°; C3-C4-N5-C6 -154°; C4-N5-C6-C7 -177°; C3-C4-C9-C10 -105° | 0.00
2: C1-O2-C3-C4 179°; O2-C3-C4-N5 61°; C3-C4-N5-C6 -152°; C4-N5-C6-C7 177°; C3-C4-C9-C10 115° | 1.56
3: C1-O2-C3-C4 70°; O2-C3-C4-N5 52°; C3-C4-N5-C6 -109°; C4-N5-C6-C7 174°; C3-C4-C9-C10 108° | 1.79
4: C1-O2-C3-C4 -177°; O2-C3-C4-N5 178°; C3-C4-N5-C6 -80°; C4-N5-C6-C7 -173°; C3-C4-C9-C10 -60° | 2.59
5: C1-O2-C3-C4 -180°; O2-C3-C4-N5 175°; C3-C4-N5-C6 -90°; C4-N5-C6-C7 177°; C3-C4-C9-C10 104° | 3.21

**COC[C@@](NN)(OC)c1c[nH]cn1**

1: C1-O2-C3-C4 94°; O2-C3-C4-N5 179°; C3-C4-N5-N6 77°; C4-N5-N6-H20 24°; C3-C4-O7-C8 175°; hydrogen bond N6-H···O7 2.22 Å | 0.00
2: C1-O2-C3-C4 92°; O2-C3-C4-N5 43°; C3-C4-N5-N6 51°; C4-N5-N6-H20 70°; C3-C4-O7-C8 170° | 1.62
3: C1-O2-C3-C4 -91°; O2-C3-C4-N5 -63°; C3-C4-N5-N6 73°; C4-N5-N6-H20 29°; C3-C4-O7-C8 175° | 1.62
4: C1-O2-C3-C4 -174°; O2-C3-C4-N5 -61°; C3-C4-N5-N6 74°; C4-N5-N6-H20 26°; C3-C4-O7-C8 175°; hydrogen bond N6-H···O7 2.28 Å | 2.00
5: C1-O2-C3-C4 -94°; O2-C3-C4-N5 -44°; C3-C4-N5-N6 -49°; C4-N5-N6-H20 83°; C3-C4-O7-C8 171° | 2.26

**COC[C@@H](Nc1ccccc1)c1nnc(C(F)F)c2nnoc12**

1: C1-O2-C3-C4 179°; O2-C3-C4-N5 -61°; C3-C4-N5-C6 178°; C4-N5-C6-C7 23°; C3-C4-C12-N13 91° | 0.00
2: C1-O2-C3-C4 -180°; O2-C3-C4-N5 57°; C3-C4-N5-C6 -165°; C4-N5-C6-C7 169°; C3-C4-C12-N13 102° | 2.33
3: C1-O2-C3-C4 179°; O2-C3-C4-N5 179°; C3-C4-N5-C6 -65°; C4-N5-C6-C7 160°; C3-C4-C12-N13 -83° | 2.67
4: C1-O2-C3-C4 179°; O2-C3-C4-N5 -61°; C3-C4-N5-C6 178°; C4-N5-C6-C7 23°; C3-C4-C12-N13 90° | 2.77

**COC[C@@](O)(C(=O)OCNC(C)=O)n1cc(Br)c(B(O)O)c1**

1: C1-O2-C3-C4 178°; O2-C3-C4-O5 60°; C3-C4-O5-H28 146°; C3-C4-C6-O7 -143°; C4-C6-O8-C9 163°; hydrogen bond O5-H···O7 2.08 Å; hydrogen bond O21-H···O13 1.96 Å | 0.00
2: C1-O2-C3-C4 -176°; O2-C3-C4-O5 -53°; C3-C4-O5-H28 46°; C3-C4-C6-O7 37°; C4-C6-O8-C9 -164°; hydrogen bond O5-H···O2 2.14 Å | 1.39
3: C1-O2-C3-C4 96°; O2-C3-C4-O5 -66°; C3-C4-O5-H28 148°; C3-C4-C6-O7 42°; C4-C6-O8-C9 180° | 2.19
4: C1-O2-C3-C4 -177°; O2-C3-C4-O5 -49°; C3-C4-O5-H28 33°; C3-C4-C6-O7 15°; C4-C6-O8-C9 -163°; hydrogen bond O5-H···O2 2.04 Å | 3.86
5: C1-O2-C3-C4 177°; O2-C3-C4-O5 -164°; C3-C4-O5-H28 80°; C3-C4-C6-O7 113°; C4-C6-O8-C9 -177° | 10.19

**COC[C@@H](c1cccs1)n1cccn1**

1: C1-O2-C3-C4 -98°; O2-C3-C4-C5 -61°; C3-C4-C5-C6 -142°; C3-C4-N10-C11 -107° | 0.00
2: C1-O2-C3-C4 171°; O2-C3-C4-C5 171°; C3-C4-C5-C6 69°; C3-C4-N10-C11 129° | 0.10
3: C1-O2-C3-C4 93°; O2-C3-C4-C5 170°; C3-C4-C5-C6 71°; C3-C4-N10-C11 117° | 0.26
4: C1-O2-C3-C4 -170°; O2-C3-C4-C5 -64°; C3-C4-C5-C6 24°; C3-C4-N10-C11 -92° | 0.33
5: C1-O2-C3-C4 -172°; O2-C3-C4-C5 65°; C3-C4-C5-C6 73°; C3-C4-N10-C11 140° | 0.98